Distorted molecules, computed positions (Å) and forces (kJ/mol/Å, ±0.9). Atoms in the order of the SMILES, hydrogens last

# O=C(O)C[C@@H]1C=C[C@@H](Br)C=C1

Energy above the relaxed shape: 117.5 kJ/mol

20
positions, forces
O -0.284 0.069 -3.026 -968.5 1437.3 -799.8
C 0.248 -0.725 -2.571 842.2 -1281.6 783.7
O 1.113 -1.503 -3.250 98.6 -103.6 -34.7
C 0.136 -1.154 -1.134 24.7 -44.6 38.5
C -0.611 -0.142 -0.259 5.3 -1.6 -6.9
C 0.161 1.136 -0.140 -3.2 -2.2 3.3
C 0.558 1.659 1.021 0.4 0.6 0.4
C 0.249 1.035 2.332 -2.2 -1.7 -2.6
Br -0.824 2.326 3.405 -0.4 0.7 -0.4
C -0.513 -0.236 2.238 0.0 -0.5 3.3
C -0.906 -0.753 1.074 -2.3 0.5 -0.9
H 1.108 -1.184 -4.161 2.8 -6.0 6.1
H -0.384 -2.115 -1.133 1.4 0.1 4.4
H 1.136 -1.342 -0.743 -2.3 -2.8 6.5
H -1.557 0.077 -0.767 -2.5 0.8 1.0
H 0.403 1.644 -1.065 2.0 2.3 -0.3
H 1.117 2.584 1.043 0.9 0.6 -0.5
H 1.135 0.931 2.952 1.2 0.2 0.6
H -0.756 -0.732 3.169 1.1 1.1 -1.5
H -1.460 -1.685 1.071 0.6 0.6 -0.3

# CN(C)C1=C[C@H]1c1ccc([N+](=O)[O-])cc1

Energy above the relaxed shape: 337.3 kJ/mol

27
positions, forces
C 0.715 -3.630 0.872 78.3 -230.8 243.0
N -0.081 -2.449 1.173 -752.0 -1287.8 -702.1
C -1.218 -2.411 0.122 -106.1 70.2 307.9
C 0.464 -1.480 1.494 868.7 1593.6 596.8
C 1.476 -0.697 2.036 -353.9 -138.2 -204.4
C 0.181 0.118 1.699 69.2 -335.6 310.7
C 0.022 0.969 0.585 290.1 6.4 -384.6
C -0.855 1.978 0.557 -187.6 192.8 50.1
C -1.001 2.872 -0.540 -176.4 90.3 210.5
C -0.204 2.794 -1.627 177.9 -399.0 171.2
N -0.311 3.548 -2.733 -618.6 627.2 101.7
O 0.333 3.475 -3.683 369.7 -146.9 -401.1
O -1.236 4.479 -2.666 142.4 -179.4 28.6
C 0.730 1.715 -1.692 95.9 -40.7 -75.2
C 0.888 0.867 -0.634 22.0 -235.4 215.0
H 1.468 -3.750 1.673 -51.0 9.6 9.7
H 0.134 -4.601 0.888 25.6 133.5 -12.4
H 1.380 -3.650 0.034 -25.2 75.6 -124.1
H -1.846 -3.334 0.164 57.2 78.4 41.4
H -1.801 -1.491 0.392 28.5 -96.8 -45.1
H -0.854 -2.338 -0.852 98.0 29.6 -145.9
H 2.467 -0.610 2.425 12.2 -0.6 6.0
H -0.462 0.386 2.601 58.7 -28.9 -119.6
H -1.467 2.137 1.475 28.2 0.5 -94.4
H -1.790 3.649 -0.418 89.8 -61.0 -47.5
H 1.347 1.524 -2.609 -73.6 55.2 97.3
H 1.664 -0.039 -0.608 -167.9 218.4 -33.1

# [N-]=[N+]=C[C@H]1C[C@H](C=O)CO1

Energy above the relaxed shape: 778.8 kJ/mol

18
positions, forces
N -0.896 2.795 1.039 53.3 85.7 146.3
N -1.061 2.180 0.124 -222.9 -253.5 -504.0
C -1.380 1.414 -1.086 716.2 12.9 785.4
C -0.390 0.307 -1.286 -97.0 57.7 81.5
C 0.952 0.316 -0.478 -10.1 -132.9 -157.1
C 0.514 -0.391 0.763 40.7 -96.4 377.2
C 1.657 -1.458 1.257 -3132.6 504.5 -4356.1
O 2.225 -1.574 1.993 3028.1 -561.8 4051.0
C -0.962 -1.125 0.430 621.5 316.3 -133.3
O -1.001 -0.937 -0.903 -28.1 -71.6 -315.1
H -2.116 1.732 -1.599 -475.8 213.5 -323.3
H -0.235 0.359 -2.332 31.1 -97.0 -109.8
H 1.401 1.306 -0.280 -16.4 -59.0 -36.3
H 1.648 -0.411 -1.131 -108.4 157.4 150.9
H 0.465 0.240 1.704 -37.9 -8.5 -117.7
H 1.698 -2.232 0.140 12.0 66.6 141.2
H -0.947 -2.068 0.742 -22.3 -382.7 75.2
H -1.559 -0.521 0.921 -351.4 248.5 243.9

# O=C(Cc1cccs1)CC(F)(F)F

Energy above the relaxed shape: 527.4 kJ/mol

20
positions, forces
O 2.726 0.609 1.131 -138.6 -62.3 69.0
C 1.540 0.452 0.934 -34.1 155.9 -350.4
C 0.923 1.027 -0.519 -182.0 332.1 643.8
C 0.272 0.023 -1.170 -671.0 -337.1 -271.1
C -1.248 -0.135 -1.432 769.8 -72.9 85.3
C -1.553 -1.196 -2.244 -999.8 387.7 25.6
C -0.520 -1.819 -2.435 829.8 -1114.9 -522.9
S 1.038 -1.352 -1.817 -134.6 -11.1 -49.6
C 0.521 -0.256 1.778 112.9 205.4 103.2
C -0.292 0.739 2.476 -723.9 -132.6 -4.5
F -1.312 1.211 1.616 175.0 23.6 -49.6
F 0.210 1.671 3.083 380.9 451.3 116.5
F -1.194 0.311 3.472 104.0 -211.9 -38.7
H 1.781 1.330 -0.890 384.9 146.1 -231.3
H 0.284 2.027 -0.285 115.0 -242.0 -47.4
H -1.672 0.696 -1.222 -362.5 484.0 140.3
H -2.688 -1.388 -2.709 333.9 30.8 136.9
H -0.504 -2.929 -3.117 13.7 331.2 202.7
H -0.222 -0.839 1.369 -72.8 -174.9 -149.4
H 1.123 -0.658 2.502 99.2 -188.4 191.3